**Computed conformers (isolated molecules, atoms numbered as in the SMILES, hydrogens last, ±0.1 kcal/mol)**

**CCO[C@H]1CC[C@@H](C(C)C)N[C@H]1CC(=O)c1nnco1**

conformer: shape | energy above the lowest (kcal/mol)
1: C1-C2-O3-C4 178°; C2-O3-C4-C5 80°; C6-C7-C8-C9 -177°; N11-C12-C13-C14 -39°; C12-C13-C14-O15 123°; O3 on C4 axial; C8 on C7 equatorial; C13 on C12 equatorial | 0.00
2: C1-C2-O3-C4 171°; C2-O3-C4-C5 72°; C6-C7-C8-C9 -164°; N11-C12-C13-C14 -171°; C12-C13-C14-O15 16°; O3 on C4 axial; C8 on C7 equatorial; C13 on C12 equatorial | 1.47
3: C1-C2-O3-C4 -74°; C2-O3-C4-C5 119°; C6-C7-C8-C9 -54°; N11-C12-C13-C14 -55°; C12-C13-C14-O15 -82°; O3 on C4 axial; C8 on C7 equatorial; C13 on C12 equatorial | 1.50
4: C1-C2-O3-C4 177°; C2-O3-C4-C5 85°; C6-C7-C8-C9 62°; N11-C12-C13-C14 175°; C12-C13-C14-O15 -109°; O3 on C4 axial; C8 on C7 equatorial; C13 on C12 equatorial | 2.26
5: C1-C2-O3-C4 177°; C2-O3-C4-C5 80°; C6-C7-C8-C9 178°; N11-C12-C13-C14 -67°; C12-C13-C14-O15 4°; O3 on C4 axial; C8 on C7 equatorial; C13 on C12 equatorial; hydrogen bond N11-H···O15 2.26 Å | 2.37

**CN(C)c1ncnc2c(S[C@H]3CCN[C@@H]3C(F)(F)Br)cccc12**

1: C1-N2-C4-N5 -136°; C8-C9-S10-C11 52°; C9-S10-C11-C12 52°; N14-C15-C16-F17 179° | 0.00
2: C1-N2-C4-N5 -7°; C8-C9-S10-C11 -55°; C9-S10-C11-C12 -172°; N14-C15-C16-F17 -60° | 0.14
3: C1-N2-C4-N5 -135°; C8-C9-S10-C11 -65°; C9-S10-C11-C12 175°; N14-C15-C16-F17 -58° | 0.77
4: C1-N2-C4-N5 -137°; C8-C9-S10-C11 -66°; C9-S10-C11-C12 -175°; N14-C15-C16-F17 178° | 1.82
5: C1-N2-C4-N5 -7°; C8-C9-S10-C11 130°; C9-S10-C11-C12 -172°; N14-C15-C16-F17 -59° | 2.01

**CC(=O)[C@H]1N[C@@H]1c1ccc(F)cc1**

1: C1-C2-C4-N5 165°; N5-C6-C7-C8 169°; hydrogen bond N5-H···O3 2.29 Å | 0.00
2: C1-C2-C4-N5 -14°; N5-C6-C7-C8 -123° | 4.67
3: C1-C2-C4-N5 -31°; N5-C6-C7-C8 -124° | 4.84